Computed vibrations (gas phase, harmonic)

**O=C(Nc1cccnc1)[C@@H]1CC[C@@H](S(=O)(=O)c2nncs2)CCN1, C14H17N5O3S2**

Frequencies (harmonic, cm-1): 16, 23, 28, 44, 47, 56, 76, 95, 119, 144, 147, 181, 188, 222, 243, 264, 264, 285, 311, 336, 341, 361, 405, 414, 437, 455, 478, 513, 520, 538, 572, 587, 623, 632, 638, 660, 662, 717, 732, 770, 778, 786, 804, 824, 837, 838, 856, 880, 903, 916, 924, 933, 965, 968, 1004, 1007, 1036, 1038, 1039, 1054, 1065, 1085, 1118, 1120, 1135, 1138, 1184, 1191, 1213, 1215, 1222, 1235, 1249, 1259, 1271, 1284, 1304, 1311, 1321, 1334, 1363, 1371, 1380, 1387, 1394, 1396, 1410, 1419, 1447, 1448, 1484, 1490, 1501, 1508, 1516, 1519, 1570, 1628, 1639, 1744, 3015, 3038, 3044, 3046, 3050, 3058, 3091, 3094, 3110, 3112, 3141, 3182, 3205, 3245, 3251, 3519, 3524
Zero-point energy: 838 kJ/mol
Entropy at 298.15 K (vibrations below 60 cm^-1 counted as 60): 644.1 J/(mol K)
Rotational constants (GHz): 0.553, 0.075, 0.071

**CC(=O)CC(O)(O)CCl, C5H9ClO3**

Frequencies (harmonic, cm-1): 39, 79, 115, 142, 172, 240, 271, 328, 377, 386, 425, 489, 532, 546, 612, 686, 771, 833, 840, 913, 918, 1002, 1019, 1041, 1111, 1173, 1192, 1233, 1286, 1306, 1350, 1367, 1399, 1458, 1469, 1478, 1484, 1488, 1761, 3042, 3070, 3102, 3113, 3130, 3169, 3172, 3684, 3788
Zero-point energy: 374 kJ/mol
Entropy at 298.15 K (vibrations below 60 cm^-1 counted as 60): 414.5 J/(mol K)
Rotational constants (GHz): 3.445, 0.700, 0.665

**C#CCC[C@@H](Br)C#N, C6H6BrN**

Frequencies (harmonic, cm-1): 40, 85, 138, 166, 195, 278, 332, 365, 430, 505, 574, 628, 652, 666, 830, 868, 988, 1019, 1041, 1106, 1173, 1238, 1267, 1324, 1369, 1397, 1481, 1484, 2177, 2293, 3053, 3062, 3104, 3109, 3121, 3461
Zero-point energy: 269 kJ/mol
Entropy at 298.15 K (vibrations below 60 cm^-1 counted as 60): 397.1 J/(mol K)
Rotational constants (GHz): 1.694, 0.973, 0.728

**FC(F)(F)O[C@@]12CN[C@@H]3OCO[C@@]31CS2, C7H8F3NO3S**

Frequencies (harmonic, cm-1): 51, 66, 105, 156, 176, 215, 249, 271, 283, 342, 371, 402, 427, 474, 513, 530, 585, 616, 628, 636, 682, 709, 756, 770, 808, 858, 874, 891, 919, 979, 994, 1009, 1042, 1050, 1073, 1119, 1131, 1134, 1171, 1185, 1194, 1214, 1227, 1238, 1265, 1284, 1311, 1318, 1343, 1359, 1429, 1456, 1466, 1513, 1551, 3036, 3099, 3111, 3136, 3166, 3169, 3192, 3592
Zero-point energy: 430 kJ/mol
Entropy at 298.15 K (vibrations below 60 cm^-1 counted as 60): 455.7 J/(mol K)
Rotational constants (GHz): 1.020, 0.463, 0.382

**FC(F)(F)O[C@@]12CN[C@H]3OCO[C@@]31CS2, C7H8F3NO3S**

Frequencies (harmonic, cm-1): 52, 72, 83, 107, 167, 188, 258, 269, 315, 336, 396, 404, 472, 496, 519, 549, 571, 589, 602, 640, 662, 684, 706, 732, 773, 820, 870, 880, 901, 939, 970, 987, 1001, 1028, 1058, 1093, 1101, 1122, 1150, 1172, 1204, 1217, 1230, 1240, 1245, 1266, 1287, 1316, 1389, 1408, 1433, 1469, 1502, 1532, 1650, 2970, 3058, 3104, 3133, 3140, 3183, 3220, 3530
Zero-point energy: 427 kJ/mol
Entropy at 298.15 K (vibrations below 60 cm^-1 counted as 60): 460.9 J/(mol K)
Rotational constants (GHz): 1.051, 0.441, 0.374

**FC(F)(F)O[C@@]12CN[C@H]3OCO[C@]31CS2, C7H8F3NO3S**

Frequencies (harmonic, cm-1): 34, 57, 100, 115, 158, 193, 219, 265, 271, 289, 360, 394, 454, 469, 490, 532, 625, 634, 647, 673, 687, 725, 740, 752, 765, 848, 891, 906, 966, 1001, 1016, 1026, 1071, 1102, 1129, 1148, 1158, 1170, 1184, 1197, 1204, 1226, 1248, 1256, 1266, 1281, 1313, 1319, 1351, 1406, 1428, 1482, 1491, 1495, 1555, 2999, 3054, 3078, 3079, 3144, 3148, 3148, 3560
Zero-point energy: 431 kJ/mol
Entropy at 298.15 K (vibrations below 60 cm^-1 counted as 60): 463.1 J/(mol K)
Rotational constants (GHz): 0.925, 0.443, 0.404